# Isomers (calculated, gas phase, 298.15 K)

## C9H9F2N7O5S (±0.3 kcal/mol)

isomer	enthalpy above the lowest of these (kcal/mol)
CC(=O)N[C@@H](OC(F)F)S/C(=C(/C#N)N(O)/C=N\O)c1nnon1	0.8
CC(=O)N[C@@H](OC(F)F)S/C(=C(\C#N)N(O)/C=N\O)c1nnon1	0.7
CC(=O)N[C@@H](OC(F)F)S/C(=C(/C#N)N(O)/C=N/O)c1nnon1	0.0
CC(=O)N[C@@H](OC(F)F)S/C(=C(\C#N)N(O)/C=N/O)c1nnon1	3.9

## C16H21N3O2 (±0.3 kcal/mol)

isomer	enthalpy above the lowest of these (kcal/mol)
C(=N/c1cccnc1)/[C@@]12COC[C@H]3CC[C@@]31CCNCO2	28.0
C(=N/c1cccnc1)/[C@@]12COC[C@@H]3CC[C@]31CCNCO2	11.2
C(=N/c1cccnc1)/[C@@]12COC[C@@H]3CC[C@@]31CCNCO2	0.0
C(=N\c1cccnc1)/[C@@]12COC[C@@H]3CC[C@]31CCNCO2	3.8

## C7H12O3S (±0.2 kcal/mol)

isomer	enthalpy above the lowest of these (kcal/mol)
CC(=O)C/C(C)=C\S(C)(=O)=O	0.0
CC(=O)C/C(C)=C/S(C)(=O)=O	3.1

## C9H12ClF3 (±0.2 kcal/mol)

isomer	enthalpy above the lowest of these (kcal/mol)
C=C[C@@H](CCl)C[C@@H](C=C)C(F)(F)F	0.0
C=C[C@@H](CCl)C[C@H](C=C)C(F)(F)F	0.0

## C11H18N10O2 (±1 kcal/mol)

isomer	enthalpy above the lowest of these (kcal/mol)
C[C@@H](N)c1nc(CCc2nnon2)nnc1C[C@H](NN)C(N)=O	0.0
CCNc1nnc(CCN)c(OC(C)(C)/N=N/c2nnon2)n1	29.8

## C13H22N4O3 (±0.3 kcal/mol)

isomer	enthalpy above the lowest of these (kcal/mol)
C[C@@](NO)(c1nc(O)n[nH]1)[C@H]1COC[C@@H]2CCC[C@H]2C1	2.8
C[C@@](NO)(c1nc(O)n[nH]1)[C@H]1COC[C@@H]2CCC[C@@H]2C1	2.7
C[C@@](NO)(c1nc(O)n[nH]1)[C@@H]1COC[C@H]2CCC[C@H]2C1	2.8
C[C@@](NO)(c1nc(O)n[nH]1)[C@@H]1COC[C@@H]2CCC[C@@H]2C1	0.0